Computed vibrations (isolated molecules, harmonic):

CC(=O)N[C@@H]1CC[C@@H]([C@@H](O)c2ccncn2)[C@H](C(=O)OCN)C1, C15H22N4O4

Harmonic vibrations (cm^-1): 18, 28, 32, 42, 52, 63, 66, 71, 84, 100, 129, 143, 150, 192, 205, 221, 227, 260, 285, 293, 342, 348, 371, 384, 387, 427, 437, 440, 465, 493, 496, 511, 541, 549, 633, 640, 662, 698, 705, 721, 772, 791, 802, 818, 839, 847, 870, 889, 915, 936, 947, 960, 981, 993, 999, 1011, 1018, 1019, 1025, 1058, 1066, 1093, 1099, 1123, 1137, 1150, 1157, 1175, 1178, 1182, 1220, 1241, 1250, 1263, 1278, 1280, 1290, 1294, 1302, 1314, 1330, 1335, 1346, 1351, 1358, 1383, 1394, 1401, 1403, 1407, 1418, 1419, 1427, 1458, 1478, 1489, 1496, 1499, 1500, 1506, 1509, 1545, 1603, 1633, 1669, 1745, 1777, 3003, 3012, 3014, 3028, 3035, 3055, 3063, 3076, 3082, 3092, 3099, 3104, 3134, 3155, 3168, 3179, 3196, 3205, 3540, 3636, 3645, 3678
Zero-point energy: 10.265 eV
Entropy at 298.15 K (vibrations below 60 cm^-1 counted as 60): 666.6 J/(mol K)
Rotational constants (GHz): 0.506, 0.144, 0.125

CC(=O)N[C@@H]1CC[C@@H](C)[C@@H]2CC[C@@H]21, C11H19NO

Harmonic vibrations (cm^-1): 42, 52, 62, 80, 132, 176, 234, 244, 253, 264, 290, 318, 389, 409, 418, 457, 484, 558, 579, 636, 664, 690, 767, 792, 873, 888, 904, 940, 951, 955, 965, 1000, 1007, 1009, 1041, 1052, 1059, 1077, 1112, 1144, 1159, 1170, 1197, 1216, 1224, 1243, 1259, 1263, 1268, 1281, 1284, 1320, 1333, 1351, 1362, 1381, 1390, 1404, 1406, 1411, 1417, 1480, 1486, 1492, 1494, 1500, 1504, 1506, 1508, 1545, 1740, 2994, 3012, 3021, 3026, 3046, 3053, 3056, 3056, 3061, 3065, 3070, 3095, 3100, 3107, 3108, 3123, 3138, 3149, 3643
Zero-point energy: 7.841 eV
Entropy at 298.15 K (vibrations below 60 cm^-1 counted as 60): 478.0 J/(mol K)
Rotational constants (GHz): 1.622, 0.458, 0.386

CC(=O)N[C@@H]1CC[C@@H](C)[C@H]2CC[C@@H]21, C11H19NO

Harmonic vibrations (cm^-1): 40, 53, 60, 72, 141, 178, 219, 243, 256, 279, 286, 327, 372, 417, 442, 456, 484, 545, 607, 614, 638, 688, 742, 800, 840, 879, 915, 922, 938, 974, 986, 991, 1010, 1031, 1040, 1058, 1060, 1075, 1116, 1125, 1155, 1171, 1195, 1206, 1228, 1240, 1250, 1261, 1266, 1281, 1300, 1326, 1333, 1357, 1372, 1378, 1387, 1396, 1405, 1413, 1418, 1479, 1488, 1492, 1494, 1496, 1503, 1505, 1510, 1540, 1743, 3001, 3012, 3024, 3026, 3026, 3036, 3056, 3062, 3066, 3069, 3081, 3090, 3098, 3109, 3120, 3139, 3139, 3148, 3652
Zero-point energy: 7.840 eV
Entropy at 298.15 K (vibrations below 60 cm^-1 counted as 60): 478.0 J/(mol K)
Rotational constants (GHz): 1.539, 0.511, 0.434

CC(=O)N[C@@H]1CC[C@H](C)[C@H]2CC[C@@H]21, C11H19NO

Harmonic vibrations (cm^-1): 49, 54, 70, 76, 172, 188, 208, 216, 235, 243, 330, 339, 388, 410, 436, 457, 460, 565, 566, 612, 636, 712, 773, 792, 841, 880, 909, 918, 931, 970, 977, 998, 999, 1034, 1042, 1055, 1059, 1088, 1094, 1132, 1161, 1183, 1190, 1208, 1219, 1236, 1254, 1259, 1265, 1270, 1308, 1319, 1330, 1344, 1372, 1377, 1393, 1403, 1412, 1414, 1431, 1479, 1486, 1488, 1492, 1496, 1503, 1505, 1510, 1544, 1744, 2984, 2992, 3007, 3016, 3025, 3036, 3054, 3056, 3064, 3072, 3082, 3085, 3097, 3108, 3119, 3134, 3138, 3151, 3658
Zero-point energy: 7.835 eV
Entropy at 298.15 K (vibrations below 60 cm^-1 counted as 60): 476.5 J/(mol K)
Rotational constants (GHz): 1.254, 0.549, 0.476

CC(=O)N[C@@H]1CC[C@H](/C=C/c2cnccn2)C1, C13H17N3O

Harmonic vibrations (cm^-1): 24, 27, 34, 49, 55, 76, 79, 104, 120, 193, 222, 240, 317, 328, 344, 392, 402, 417, 467, 507, 537, 544, 588, 630, 634, 683, 707, 772, 787, 838, 867, 883, 894, 903, 940, 955, 976, 988, 998, 1003, 1011, 1016, 1034, 1059, 1077, 1079, 1098, 1152, 1165, 1172, 1201, 1202, 1218, 1240, 1263, 1271, 1283, 1298, 1310, 1322, 1330, 1337, 1339, 1356, 1396, 1400, 1414, 1436, 1480, 1491, 1494, 1495, 1511, 1518, 1546, 1574, 1617, 1708, 1744, 3022, 3033, 3038, 3057, 3059, 3071, 3099, 3117, 3123, 3140, 3147, 3150, 3155, 3171, 3173, 3194, 3648
Zero-point energy: 7.785 eV
Entropy at 298.15 K (vibrations below 60 cm^-1 counted as 60): 555.5 J/(mol K)
Rotational constants (GHz): 1.307, 0.144, 0.139

CC(=O)N[C@@H]1CC[C@H](CNc2ccnnn2)c2c1cnnc2O, C14H17N7O2

Harmonic vibrations (cm^-1): 28, 46, 51, 56, 71, 78, 91, 104, 110, 137, 179, 191, 224, 229, 258, 277, 294, 324, 346, 359, 404, 427, 433, 458, 493, 522, 533, 541, 560, 567, 590, 597, 613, 615, 655, 667, 684, 711, 744, 792, 802, 825, 838, 843, 874, 907, 934, 944, 954, 985, 1003, 1010, 1017, 1044, 1062, 1065, 1074, 1075, 1084, 1106, 1126, 1140, 1149, 1177, 1191, 1227, 1234, 1248, 1266, 1273, 1292, 1293, 1313, 1339, 1346, 1354, 1372, 1384, 1391, 1395, 1404, 1412, 1425, 1465, 1488, 1490, 1492, 1497, 1499, 1507, 1516, 1568, 1607, 1629, 1636, 1644, 1736, 3049, 3056, 3057, 3072, 3073, 3092, 3097, 3118, 3135, 3138, 3152, 3194, 3204, 3212, 3518, 3646, 3762
Zero-point energy: 8.717 eV
Entropy at 298.15 K (vibrations below 60 cm^-1 counted as 60): 614.6 J/(mol K)
Rotational constants (GHz): 0.406, 0.199, 0.153